Conformers (calculated, gas phase, atoms numbered as in the SMILES, hydrogens last, machine-learned potential, ±0.004 eV)

CO[C@@H]1CC[C@@H](C(N)=O)C1=O:

conformer	shape	relative energy (eV)
1	C1-O2-C3-C4 -173°; C5-C6-C7-N8 176°; C6-C7-N8-H21 -20°; hydrogen bond N8-H···O11 2.20 Å	0.000
2	C1-O2-C3-C4 -162°; C5-C6-C7-N8 172°; C6-C7-N8-H21 -19°; hydrogen bond N8-H···O11 2.12 Å	0.005
3	C1-O2-C3-C4 -73°; C5-C6-C7-N8 170°; C6-C7-N8-H21 -173°; hydrogen bond N8-H···O11 2.10 Å	0.059

CO[C@@H]1CC[C@H](C2CCC2)C1=O:

conformer	shape	relative energy (eV)
1	C1-O2-C3-C4 -175°; C5-C6-C7-C8 -57°	0.000
2	C1-O2-C3-C4 -173°; C5-C6-C7-C8 171°	0.009
3	C1-O2-C3-C4 -173°; C5-C6-C7-C8 -178°	0.015
4	C1-O2-C3-C4 -163°; C5-C6-C7-C8 176°	0.033
5	C1-O2-C3-C4 -165°; C5-C6-C7-C8 -43°	0.046

CO[C@@H]1CC[C@H]([C@@H]2CO2)C1=O:

conformer	shape	relative energy (eV)
1	C1-O2-C3-C4 -172°; C5-C6-C7-C8 153°	0.000
2	C1-O2-C3-C4 -165°; C5-C6-C7-C8 43°	0.027
3	C1-O2-C3-C4 -163°; C5-C6-C7-C8 152°	0.044

CO[C@@H]1CC[C@H]([C@H]2CO2)C1=O:

conformer	shape	relative energy (eV)
1	C1-O2-C3-C4 177°; C5-C6-C7-C8 -150°	0.000
2	C1-O2-C3-C4 -164°; C5-C6-C7-C8 -20°	0.020
3	C1-O2-C3-C4 67°; C5-C6-C7-C8 -148°	0.045
4	C1-O2-C3-C4 -172°; C5-C6-C7-C8 84°	0.061
5	C1-O2-C3-C4 -72°; C5-C6-C7-C8 -143°	0.077